Conformers of C#CC/C(CN)=N\C, computed (isolated molecules, atoms numbered as in the SMILES, hydrogens last, ±0.1 kcal/mol)

conformer: shape | relative energy (kcal/mol)
1: C2-C3-C4-C5 96°; C3-C4-C5-N6 -175°; C4-C5-N6-H14 -50° | 0.00
2: C2-C3-C4-C5 -94°; C3-C4-C5-N6 -63°; C4-C5-N6-H14 168° | 0.41
3: C2-C3-C4-C5 98°; C3-C4-C5-N6 -169°; C4-C5-N6-H14 -138°; hydrogen bond N6-H···N7 2.17 Å | 0.88
4: C2-C3-C4-C5 104°; C3-C4-C5-N6 -47°; C4-C5-N6-H14 174° | 1.05